Distorted molecules: computed positions (bohr) and forces (hartree/bohr, ±0.00018); atoms in the order of the SMILES, hydrogens last

CC(=O)NC[C@@H](C)OC(=O)CCN

Energy above the relaxed shape: 0.0115 hartree

29
positions, forces
C -2.836 5.064 0.480 0.0124 0.0104 -0.0076
C -3.289 2.528 1.669 -0.0052 0.0006 -0.0220
O -4.095 2.311 3.786 -0.0052 -0.0011 0.0240
N -2.917 0.501 0.123 0.0117 0.0137 -0.0146
C -2.940 -1.976 1.188 -0.0091 -0.0208 0.0021
C -0.487 -2.664 2.540 0.0000 0.0034 -0.0130
C -0.489 -5.319 3.544 0.0107 0.0088 0.0001
O 1.435 -2.556 0.631 0.0264 0.0107 -0.0118
C 2.913 -0.428 0.490 -0.0257 -0.0093 -0.0079
O 2.734 1.300 1.958 0.0095 -0.0019 -0.0029
C 4.494 -0.408 -1.937 -0.0103 0.0545 0.0445
C 3.495 1.655 -3.692 0.0187 0.0180 -0.0044
N 0.888 1.127 -4.406 -0.0001 -0.0070 -0.0042
H -1.650 4.985 -1.226 -0.0014 -0.0025 0.0071
H -4.564 6.015 -0.081 -0.0063 -0.0046 0.0027
H -1.936 6.270 1.883 0.0013 -0.0011 -0.0012
H -1.840 0.828 -1.469 -0.0070 -0.0062 0.0115
H -3.279 -3.367 -0.372 0.0023 0.0096 0.0147
H -4.472 -2.099 2.598 0.0036 0.0009 -0.0091
H -0.025 -1.259 3.956 -0.0027 0.0005 0.0045
H -1.920 -5.396 4.968 -0.0091 -0.0081 0.0094
H -0.820 -6.672 2.050 -0.0045 -0.0029 -0.0029
H 1.344 -5.738 4.375 -0.0009 -0.0006 0.0022
H 4.485 -2.146 -2.764 -0.0014 -0.0485 -0.0246
H 6.378 0.065 -1.316 0.0083 0.0017 -0.0030
H 3.577 3.579 -2.805 -0.0017 -0.0207 -0.0015
H 4.835 1.776 -5.322 -0.0106 -0.0026 0.0070
H 0.852 -0.553 -5.350 -0.0028 0.0044 0.0020
H 0.274 2.449 -5.640 -0.0009 0.0006 -0.0010

O=C1CCN1

Energy above the relaxed shape: 0.0669 hartree

10
positions, forces
O 4.222 -1.295 -1.377 -0.1125 0.0529 0.0520
C 2.005 -0.431 -0.530 0.1030 -0.0542 -0.1255
C 0.368 -0.910 1.588 -0.0863 -0.0475 -0.0267
C -1.610 0.787 0.090 -0.1001 -0.0402 0.0492
N 0.030 0.808 -1.856 0.0884 0.0109 -0.0766
H 0.963 -0.243 3.197 0.0330 0.0412 0.0908
H -0.477 -2.886 2.064 0.0240 0.0307 -0.0211
H -3.499 -0.414 -0.388 0.0385 0.0274 0.0137
H -2.244 2.615 0.850 0.0068 -0.0056 0.0029
H -0.079 1.584 -3.707 0.0052 -0.0156 0.0412